Isomers, computed (gas phase, 298.15 K)

**C8H12O (±0.4 kcal/mol)**

isomer	relative enthalpy (kcal/mol)
C=CCC[C@H](C=C)C=O	0.4
C#C[C@H]1CCC[C@@H](O)C1	0.0

**C6H11NOS2 (±0.2 kcal/mol)**

isomer	relative enthalpy (kcal/mol)
OC[C@H]1N[C@@H]2SCC[C@H]2S1	10.0
OC[C@H]1N[C@H]2SCC[C@@H]2S1	9.0
OC[C@H]1N[C@H]2SCC[C@H]2S1	2.2
OC[C@H]1N[C@@H]2SCC[C@@H]2S1	0.0

**C6H11NO4 (±0.5 kcal/mol)**

isomer	relative enthalpy (kcal/mol)
O=CC[C@H](CCCO)[N+](=O)[O-]	92.5
CC(=O)CC[C@H](CO)[N+](=O)[O-]	83.1
COC(=O)C[C@H](CCO)N=O	73.1
CC(=O)O[C@H](CCCO)N=O	70.9
O=N[C@H](CCO)CCC(=O)O	62.8
CC(=O)OCN(C=O)CCO	17.8
O=CN(CCO)CCC(=O)O	11.4
CC(=O)NC[C@H](CO)C(=O)O	0.0